Calculated vibrations (gas phase, harmonic):

N#C[C@]1(CO)CCC[C@@H](CN)O1, C8H14N2O2:

Harmonic vibrations (cm^-1): 70, 99, 105, 129, 147, 179, 199, 265, 278, 299, 321, 377, 404, 420, 460, 478, 504, 538, 602, 620, 716, 828, 861, 880, 901, 926, 937, 980, 1007, 1045, 1080, 1093, 1106, 1130, 1145, 1162, 1169, 1216, 1240, 1252, 1276, 1307, 1324, 1370, 1384, 1389, 1390, 1397, 1410, 1425, 1434, 1478, 1487, 1492, 1504, 1506, 1671, 2280, 2986, 3033, 3037, 3038, 3045, 3057, 3087, 3094, 3097, 3113, 3121, 3504, 3589, 3821
Zero-point energy: 6.095 eV
Entropy at 298.15 K (vibrations below 60 cm^-1 counted as 60): 450.9 J/(mol K)
Rotational constants (GHz): 1.086, 0.743, 0.697

N#C[C@]1(CO)N[C@](CO)(C(=O)[C@H](NN)OC(F)(F)F)[C@@H]([N+](=O)[O-])S1, C9H12F3N5O6S:

Harmonic vibrations (cm^-1): 3, 11, 30, 40, 57, 60, 88, 98, 117, 124, 141, 151, 159, 160, 174, 184, 196, 210, 235, 238, 256, 260, 286, 314, 331, 351, 372, 400, 431, 450, 452, 479, 501, 516, 540, 545, 568, 605, 628, 637, 645, 677, 691, 709, 724, 767, 800, 815, 855, 873, 879, 889, 927, 941, 948, 988, 1022, 1046, 1071, 1101, 1118, 1130, 1136, 1170, 1180, 1190, 1205, 1216, 1257, 1266, 1274, 1284, 1304, 1325, 1336, 1342, 1371, 1384, 1398, 1431, 1454, 1461, 1506, 1510, 1518, 1526, 1618, 1685, 1773, 2285, 3021, 3045, 3075, 3130, 3146, 3148, 3466, 3479, 3550, 3567, 3771, 3860
Zero-point energy: 6.861 eV
Entropy at 298.15 K (vibrations below 60 cm^-1 counted as 60): 686.4 J/(mol K)
Rotational constants (GHz): 0.344, 0.173, 0.154

N#C[C@]1(CO)N[C@@](CO)(C(=O)[C@H](NN)OC(F)(F)F)[C@H]([N+](=O)[O-])S1, C9H12F3N5O6S:

Harmonic vibrations (cm^-1): 24, 30, 33, 40, 53, 61, 91, 102, 106, 116, 121, 134, 142, 157, 161, 184, 195, 198, 220, 242, 254, 284, 304, 313, 321, 338, 374, 385, 403, 437, 454, 465, 465, 490, 513, 522, 587, 602, 623, 628, 652, 680, 690, 700, 750, 763, 799, 825, 863, 895, 898, 907, 944, 960, 973, 1011, 1042, 1070, 1077, 1090, 1096, 1121, 1130, 1172, 1174, 1204, 1214, 1244, 1262, 1265, 1272, 1276, 1299, 1313, 1333, 1335, 1339, 1378, 1380, 1426, 1435, 1452, 1503, 1516, 1527, 1531, 1625, 1681, 1795, 2285, 3029, 3070, 3082, 3122, 3124, 3158, 3466, 3476, 3484, 3590, 3796, 3863
Zero-point energy: 6.857 eV
Entropy at 298.15 K (vibrations below 60 cm^-1 counted as 60): 693.4 J/(mol K)
Rotational constants (GHz): 0.354, 0.158, 0.137